Enthalpies of homolysis, computed (isolated molecules, 298.15 K, ±2 kJ/mol)

**C#CCOC(C)=O**

bond: radicals formed, enthalpy of homolysis (kJ/mol)
C-O: C#C[CH2] + CC([O])=O, 310.3
C-H: C#C[CH]OC(C)=O + hydrogen atom ([H]), 365.7
C-C: C#CCO[C]=O + methyl radical ([CH3]), 397.2
C-H: C#CCOC([CH2])=O + hydrogen atom ([H]), 412.4
C-O: C#CC[O] + acetyl radical (C[C]=O), 418.2
C-C: [C]#C + [CH2]OC(C)=O, 506.3
C-H: [C]#CCOC(C)=O + hydrogen atom ([H]), 559.5

**C#CC(=S)CSC**

C-S: C#CC([CH2])=S + C[S], 233.8
C-C: C#C[C]=S + [CH2]SC, 296.0
C-H: C#CC(=S)[CH]SC + hydrogen atom ([H]), 312.1
C-S: C#CC(=S)C[S] + methyl radical ([CH3]), 315.5
C-H: C#CC(=S)CS[CH2] + hydrogen atom ([H]), 395.2
C-C: [C]#C + CSC[C]=S, 499.0
C-H: [C]#CC(=S)CSC + hydrogen atom ([H]), 535.0

**CSCCCS**

C-S: methyl radical ([CH3]) + [S]CCCS, 306.2
C-S: C[S] + [CH2]CCS, 306.8
C-S: [CH2]CCSC + sulfanyl radical ([SH]), 315.3
C-C: [CH2]SC + [CH2]CS, 340.5
C-C: [CH2]CSC + [CH2]S, 347.2
S-H: CSCCC[S] + hydrogen atom ([H]), 354.1
C-H: CS[CH]CCS + hydrogen atom ([H]), 388.3
C-H: [CH2]SCCCS + hydrogen atom ([H]), 390.9
C-H: CSCC[CH]S + hydrogen atom ([H]), 396.3
C-H: CSC[CH]CS + hydrogen atom ([H]), 406.6

**C#CCC=CC(=O)CC(=O)O**

C-H: C#C[CH]C=CC(=O)CC(=O)O + hydrogen atom ([H]), 322.6
C-C: C#CCC=C[C]=O + [CH2]C(=O)O, 328.5
C-C: C#CCC=CC([CH2])=O + O=[C]O, 356.6
C-H: C#CCC=CC(=O)[CH]C(=O)O + hydrogen atom ([H]), 379.9
C-C: C#C[CH2] + [CH]=CC(=O)CC(=O)O, 381.4
C-C: [CH]=CCC#C + O=[C]CC(=O)O, 415.7
C-C: [C]#C + [CH2]C=CC(=O)CC(=O)O, 451.5
C-O: C#CCC=CC(=O)C[C]=O + hydroxyl radical ([OH]), 460.0
C-H: C#CC[C]=CC(=O)CC(=O)O + hydrogen atom ([H]), 461.4
O-H: C#CCC=CC(=O)CC([O])=O + hydrogen atom ([H]), 465.1
C-H: C#CCC=[C]C(=O)CC(=O)O + hydrogen atom ([H]), 465.6
C-H: [C]#CCC=CC(=O)CC(=O)O + hydrogen atom ([H]), 559.7

**CC(=O)OC1CCN(S)C1**

N-S: CC(=O)OC1CC[N]C1 + sulfanyl radical ([SH]), 248.9
S-H: CC(=O)OC1CCN([S])C1 + hydrogen atom ([H]), 287.8
C-O: CC([O])=O + SN1C[CH]CC1, 369.2
C-H: CC(=O)OC1[CH]N(S)CC1 + hydrogen atom ([H]), 378.6
C-H: CC(=O)OC1C[CH]N(S)C1 + hydrogen atom ([H]), 389.6
C-C: methyl radical ([CH3]) + O=[C]OC1CCN(S)C1, 395.5
C-H: [CH2]C(=O)OC1CCN(S)C1 + hydrogen atom ([H]), 412.0
C-H: CC(=O)O[C]1CCN(S)C1 + hydrogen atom ([H]), 412.4
C-H: CC(=O)OC1[CH]CN(S)C1 + hydrogen atom ([H]), 416.2
C-O: acetyl radical (C[C]=O) + [O]C1CCN(S)C1, 419.9

**c1ccc(SCc2ccccn2)cc1**

C-S: [S]c1ccccc1 + [CH2]c1ccccn1, 239.4
C-H: [CH](Sc1ccccc1)c1ccccn1 + hydrogen atom ([H]), 353.3
C-S: phenyl radical ([c]1ccccc1) + [S]Cc1ccccn1, 369.6
C-C: [CH2]Sc1ccccc1 + [c]1ccccn1, 387.7
C-H: [c]1cccc(CSc2ccccc2)n1 + hydrogen atom ([H]), 449.8
C-H: [c]1ccnc(CSc2ccccc2)c1 + hydrogen atom ([H]), 468.8
C-H: [c]1cccc(SCc2ccccn2)c1 + hydrogen atom ([H]), 470.8
C-H: [c]1ccccc1SCc1ccccn1 + hydrogen atom ([H]), 472.2
C-H: [c]1ccc(SCc2ccccn2)cc1 + hydrogen atom ([H]), 473.8
C-H: [c]1cccnc1CSc1ccccc1 + hydrogen atom ([H]), 474.7
C-H: [c]1ccc(CSc2ccccc2)nc1 + hydrogen atom ([H]), 475.4